**Conformers, calculated (gas phase, atoms numbered as in the SMILES, hydrogens last, from a machine-learned potential, ±0.004 eV)**

c1ccc2cc(/N=N/[C@H]3CCCC[C@@H]4CSCC[C@@H]43)ccc2c1:

| conformer | shape | energy above the lowest (eV) |
| --- | --- | --- |
| 1 | C5-C6-N7-N8 179°; N7-N8-C9-C10 128°; C13 on C14 axial; C9 on C19 equatorial | 0.000 |
| 2 | C5-C6-N7-N8 178°; N7-N8-C9-C10 119°; C13 on C14 axial; C9 on C19 equatorial | 0.035 |
| 3 | C5-C6-N7-N8 174°; N7-N8-C9-C10 104°; C13 on C14 axial; C9 on C19 equatorial | 0.042 |
| 4 | C5-C6-N7-N8 14°; N7-N8-C9-C10 129°; C13 on C14 axial; C9 on C19 equatorial | 0.081 |
| 5 | C5-C6-N7-N8 175°; N7-N8-C9-C10 -15°; C13 on C14 axial; C9 on C19 equatorial | 0.087 |

c1ccc2cc(NC[C@H]3CC[C@@H](Oc4nc[nH]n4)C3)ccc2c1:

| conformer | shape | energy above the lowest (eV) |
| --- | --- | --- |
| 1 | C5-C6-N7-C8 165°; C6-N7-C8-C9 -170°; N7-C8-C9-C10 -56°; C11-C12-O13-C14 -74°; C12-O13-C14-N15 -11° | 0.000 |
| 2 | C5-C6-N7-C8 -19°; C6-N7-C8-C9 -65°; N7-C8-C9-C10 177°; C11-C12-O13-C14 -79°; C12-O13-C14-N15 178° | 0.005 |
| 3 | C5-C6-N7-C8 18°; C6-N7-C8-C9 176°; N7-C8-C9-C10 64°; C11-C12-O13-C14 -80°; C12-O13-C14-N15 178° | 0.022 |
| 4 | C5-C6-N7-C8 -14°; C6-N7-C8-C9 -174°; N7-C8-C9-C10 64°; C11-C12-O13-C14 -175°; C12-O13-C14-N15 12° | 0.023 |
| 5 | C5-C6-N7-C8 -20°; C6-N7-C8-C9 -68°; N7-C8-C9-C10 178°; C11-C12-O13-C14 -169°; C12-O13-C14-N15 5° | 0.081 |

c1ccc2cc(NC[C@H]3CCC[C@H]4CCNC[C@@H]43)ccc2c1:

| conformer | shape | energy above the lowest (eV) |
| --- | --- | --- |
| 1 | C5-C6-N7-C8 16°; C6-N7-C8-C9 174°; N7-C8-C9-C10 -70°; C8 on C9 equatorial; C14 on C13 equatorial; C17 on C18 equatorial; C12 on C13 equatorial; C9 on C18 equatorial | 0.000 |
| 2 | C5-C6-N7-C8 -15°; C6-N7-C8-C9 -179°; N7-C8-C9-C10 -67°; C8 on C9 equatorial; C14 on C13 equatorial; C17 on C18 equatorial; C12 on C13 equatorial; C9 on C18 equatorial | 0.016 |
| 3 | C5-C6-N7-C8 11°; C6-N7-C8-C9 -81°; N7-C8-C9-C10 151°; C8 on C9 equatorial; C14 on C13 equatorial; C17 on C18 equatorial; C12 on C13 equatorial; C9 on C18 equatorial | 0.043 |
| 4 | C5-C6-N7-C8 -14°; C6-N7-C8-C9 -177°; N7-C8-C9-C10 152°; C8 on C9 equatorial; C14 on C13 equatorial; C17 on C18 equatorial; C12 on C13 equatorial; C9 on C18 equatorial | 0.047 |
| 5 | C5-C6-N7-C8 -162°; C6-N7-C8-C9 176°; N7-C8-C9-C10 -72°; C8 on C9 equatorial; C14 on C13 equatorial; C17 on C18 equatorial; C12 on C13 equatorial; C9 on C18 equatorial | 0.059 |